Effects of one substituent, computed (gas phase, 298.15 K, from a machine-learned potential, ±0.5 kcal/mol)

Bond dissociation enthalpy:

| substituent | molecule | product | bond dissociation enthalpy (kcal/mol) |
| --- | --- | --- | --- |
| chloro | CCN1CCC(Cl)CC1 | CCN1C[CH]C(Cl)CC1 + [H] | 99.5 |
| tert-butyl | CCN1CCC(C(C)(C)C)CC1 | CCN1C[CH]C(C(C)(C)C)CC1 + [H] | 99.7 |
| dimethylamino | CCN1CCC(N(C)C)CC1 | CCN1C[CH]C(N(C)C)CC1 + [H] | 100.1 |
| carbamoyl | CCN1CCC(C(N)=O)CC1 | CCN1C[CH]C(C(N)=O)CC1 + [H] | 100.1 |
| H | CCN1CCCCC1 | CCN1C[CH]CCC1 + [H] | 100.2 |
| aminomethyl | CCN1CCC(CN)CC1 | CCN1C[CH]C(CN)CC1 + [H] | 100.4 |
| amino | CCN1CCC(N)CC1 | CCN1C[CH]C(N)CC1 + [H] | 100.6 |
| acetamido | CCN1CCC(NC(C)=O)CC1 | CCN1C[CH]C(NC(C)=O)CC1 + [H] | 100.7 |
| hydroxy | CCN1CCC(O)CC1 | CCN1C[CH]C(O)CC1 + [H] | 100.7 |
| trifluoromethyl | CCN1CCC(C(F)(F)F)CC1 | CCN1C[CH]C(C(F)(F)F)CC1 + [H] | 101.4 |
| acetoxy | CCN1CCC(OC(C)=O)CC1 | CCN1C[CH]C(OC(C)=O)CC1 + [H] | 101.6 |
| nitro | CCN1CCC([N+](=O)[O-])CC1 | CCN1C[CH]C([N+](=O)[O-])CC1 + [H] | 102.2 |

Proton affinity:

| substituent | molecule | product | proton affinity (kcal/mol) |
| --- | --- | --- | --- |
| trifluoromethyl | COCN(C)C(=O)CC(F)(F)F | COCN(C)C(=[OH+])CC(F)(F)F | 211.3 |
| methylsulfonyl | COCN(C)C(=O)CS(C)(=O)=O | COCN(C)C(=[OH+])CS(C)(=O)=O | 215.2 |
| hydroxy | COCN(C)C(=O)CO | COCN(C)C(=[OH+])CO | 216.0 |
| 4-pyridyl | COCN(C)C(=O)Cc1ccncc1 | COCN(C)C(=[OH+])Cc1ccncc1 | 216.6 |
| methylthio | COCN(C)C(=O)CSC | COCN(C)C(=[OH+])CSC | 218.5 |
| tert-butyl | COCN(C)C(=O)CC(C)(C)C | COCN(C)C(=[OH+])CC(C)(C)C | 221.8 |
| benzyl | COCN(C)C(=O)CCc1ccccc1 | COCN(C)C(=[OH+])CCc1ccccc1 | 221.8 |
| methoxy | COCC(=O)N(C)COC | COCC(=[OH+])N(C)COC | 222.1 |
| acetyl | COCN(C)C(=O)CC(C)=O | COCN(C)C(=[OH+])CC(C)=O | 222.6 |
| 4-methoxyphenyl | COCN(C)C(=O)Cc1ccc(OC)cc1 | COCN(C)C(=[OH+])Cc1ccc(OC)cc1 | 224.2 |
| methoxycarbonyl | COCN(C)C(=O)CC(=O)OC | COCN(C)C(=[OH+])CC(=O)OC | 224.7 |
| amino | COCN(C)C(=O)CN | COCN(C)C(=[OH+])CN | 226.2 |

| substituent | molecule | product | proton affinity (kcal/mol) |
| --- | --- | --- | --- |
| trifluoromethyl | C=CCC(=O)C(=O)C(F)(F)F | C=CCC(=O)C(=[OH+])C(F)(F)F | 171.7 |
| H | C=CCC(=O)C=O | C=CCC(=O)C=[OH+] | 181.5 |
| methyl | C=CCC(=O)C(C)=O | C=CCC(=O)C(C)=[OH+] | 191.0 |
| tert-butyl | C=CCC(=O)C(=O)C(C)(C)C | C=CCC(=O)C(=[OH+])C(C)(C)C | 194.4 |
| 2-hydroxyethyl | C=CCC(=O)C(=O)CCO | C=CCC(=O)C(=[OH+])CCO | 198.5 |
| 4-chlorophenyl | C=CCC(=O)C(=O)c1ccc(Cl)cc1 | C=CCC(=O)C(=[OH+])c1ccc(Cl)cc1 | 201.3 |
| dimethylphosphino | C=CCC(=O)C(=O)P(C)C | C=CCC(=O)C(=[OH+])P(C)C | 202.6 |